Bonds broken and formed (calculated, gas phase, 298.15 K, bond dissociation enthalpies in kJ/mol, machine-learned potential, ±2 kJ/mol)

COc1csc(N)n1 + O (water) -> COO (methyl hydroperoxide) + Nc1nccs1: ΔH 270.5 kJ/mol
  broken: O-C in COc1csc(N)n1 436.3, O-H in O (water) 496.4
  formed: O-O in COO (methyl hydroperoxide) 184.3, C-H in Nc1nccs1 477.9

NCC(=O)NCC(N)=O + N (ammonia) -> NCNC(=O)CN + NC=O (formamide): ΔH 55.8 kJ/mol
  broken: C-C in NCC(=O)NCC(N)=O 344.6, N-H in N (ammonia) 448.6
  formed: C-N in NCNC(=O)CN 344.8, C-H in NC=O (formamide) 392.6